Calculated reaction energies (gas phase, 298.15 K, ±0.6 kcal/mol)

reaction: heat of reaction (kcal/mol), ΔG (kcal/mol)
- C=CC(CCl)SC#N + C -> C=CCSC#N + CCCl: 2.4, 0.2